Distorted molecules, calculated positions (Å) and forces (kJ/mol/Å, ±0.9). Atoms in the order of the SMILES, hydrogens last

CC#C[C@@H]1C(=O)OC[C@@H]1CC

Energy above the relaxed shape: 50.9 kJ/mol

23
positions, forces
C -0.400 -3.460 -0.728 -275.0 -107.9 -133.1
C -0.382 -2.003 -0.809 -12.7 -19.3 -5.8
C -0.379 -0.800 -0.892 -0.3 4.2 -0.7
C -0.345 0.658 -0.995 0.3 0.4 1.7
C 0.569 1.056 -2.160 0.4 -0.1 -7.7
O 0.302 1.093 -3.322 0.5 -0.2 5.8
O 1.790 1.386 -1.675 -0.3 0.1 1.3
C 1.809 1.248 -0.245 -0.1 -0.5 1.2
C 0.353 1.339 0.195 -0.8 -0.7 -0.8
C 0.081 0.756 1.568 -1.1 -1.9 -0.2
C -1.385 0.860 1.964 1.6 -0.2 2.8
H 0.452 -3.882 -1.258 -15.3 -6.9 -10.4
H -1.491 -3.934 -1.264 320.0 137.0 157.0
H -0.356 -3.791 0.308 -17.4 -5.9 -7.9
H -1.344 1.044 -1.190 0.7 -1.0 0.5
H 2.238 0.276 0.008 0.2 1.1 -0.7
H 2.436 2.040 0.154 0.1 -0.5 -0.3
H 0.056 2.391 0.179 -0.1 0.2 -0.2
H 0.701 1.280 2.299 0.9 0.7 0.6
H 0.394 -0.290 1.576 -0.3 0.8 -0.2
H -2.012 0.294 1.278 -1.3 -0.8 -1.4
H -1.549 0.464 2.966 0.3 1.2 -1.7
H -1.720 1.897 1.954 -0.1 0.2 0.1

N#CCC(=O)CC(F)F

Energy above the relaxed shape: 440.5 kJ/mol

14
positions, forces
N 2.101 2.054 -1.441 -642.8 44.8 362.8
C 1.000 2.101 -0.853 540.9 -69.2 -358.6
C -0.404 1.844 -0.319 689.9 -361.3 288.1
C -0.105 0.494 0.689 -468.9 369.6 581.9
O -0.684 0.606 1.993 370.0 -107.4 -755.7
C 0.535 -0.668 0.092 -1007.1 120.1 -297.7
C -0.600 -1.978 0.115 -80.2 611.9 -1.5
F -1.639 -1.688 -0.751 83.9 -40.1 -57.1
F 0.036 -3.010 -0.172 161.9 -347.7 -140.1
H -0.594 2.624 0.275 -191.0 262.9 185.6
H -0.891 1.484 -1.092 -315.2 -96.8 -330.1
H 1.180 -1.054 0.591 786.3 -402.3 579.1
H 0.766 -0.522 -0.890 80.8 36.2 -243.8
H -1.129 -2.018 1.015 -8.6 -20.8 187.1

CS/C=C\[C@@H]1C[C@@H]1C(C)C

Energy above the relaxed shape: 229.1 kJ/mol

26
positions, forces
C -0.724 -4.515 0.931 58.9 21.1 12.5
S -1.067 -2.866 0.290 -327.0 -77.1 -123.8
C 0.297 -1.969 0.409 151.8 -944.7 926.7
C 0.922 -1.010 0.023 291.4 765.4 -468.5
C 0.257 -0.369 -1.124 31.8 136.4 -76.4
C 1.003 0.659 -1.942 -10.0 -1.9 -16.4
C -0.139 1.095 -1.079 -3.9 -10.3 -2.4
C 0.094 1.930 0.155 0.0 0.3 -2.6
C -1.011 1.691 1.177 0.0 0.3 1.5
C 0.193 3.405 -0.217 0.2 -0.6 1.6
H -1.644 -5.087 0.839 -6.9 17.9 -10.5
H -0.444 -4.464 1.981 7.1 5.5 1.7
H 0.060 -5.000 0.357 0.7 -0.8 0.4
H 1.009 -2.522 1.489 -187.9 118.7 -261.2
H 1.848 -0.579 0.380 -15.1 -40.1 19.8
H -0.424 -1.016 -1.664 2.9 1.1 -1.3
H 0.879 0.647 -3.014 1.8 4.8 -0.7
H 1.998 0.912 -1.600 3.4 -0.4 0.4
H -1.064 1.325 -1.598 1.0 3.3 -1.1
H 1.046 1.625 0.598 0.6 0.3 0.5
H -0.844 2.276 2.081 -0.4 0.0 -0.1
H -1.978 1.983 0.763 0.5 -0.6 0.1
H -1.066 0.638 1.453 -0.7 0.4 -0.1
H -0.744 3.747 -0.662 0.9 -0.1 0.3
H 0.990 3.573 -0.941 -0.4 0.4 0.1
H 0.391 4.019 0.662 -0.5 0.4 -0.2